Electron affinities of radicals (computed, isolated molecules, 298.15 K, ±0.02 eV)

radical: anion | electron affinity (eV)
C=COC(C#CC)C=CB([O])O: C=COC(C#CC)C=CB([O-])O | 3.522